Isomers, calculated (isolated molecules, 298.15 K)

C13H19NO4S2 (±0.3 kcal/mol):

| isomer | enthalpy above the lowest of these (kcal/mol) |
| --- | --- |
| O=S(=O)(NCO[C@H]1CCCS[C@H]1CO)c1ccccc1 | 0.1 |
| O=S(=O)(NCO[C@H]1CCCS[C@@H]1CO)c1ccccc1 | 0.0 |

C12H15ClO3S (±0.7 kcal/mol):

| isomer | enthalpy above the lowest of these (kcal/mol) |
| --- | --- |
| CCO[C@H]1c2c(cccc2S(C)(=O)=O)C[C@@H]1Cl | 3.4 |
| C[C@H](Cc1ccc(Cl)cc1)OC(=O)C[S@](C)=O | 0.4 |
| C[C@H](C[S@@](C)=O)OC(=O)Cc1ccc(Cl)cc1 | 0.0 |

C6H10N2O3 (±0.2 kcal/mol):

| isomer | enthalpy above the lowest of these (kcal/mol) |
| --- | --- |
| C=C(CN)CO/C=C\[N+](=O)[O-] | 4.2 |
| C=C(CN)CO/C=C/[N+](=O)[O-] | 0.0 |

C14H19N3O (±0.3 kcal/mol):

| isomer | enthalpy above the lowest of these (kcal/mol) |
| --- | --- |
| O=C(N[C@H]1CCNC1)N[C@@H]1CCc2ccccc21 | 0.1 |
| O=C(N[C@H]1CCNC1)N[C@H]1CCc2ccccc21 | 0.0 |

C6H7NO4 (±0.5 kcal/mol):

| isomer | enthalpy above the lowest of these (kcal/mol) |
| --- | --- |
| O=[N+]([O-])OCCc1ccco1 | 124.8 |
| C[C@H](O[N+](=O)[O-])c1ccco1 | 123.1 |
| C#CCNC(=O)OCC(=O)O | 41.4 |
| C#CCOC(=O)NCC(=O)O | 40.6 |
| N#CCCC(C(=O)O)C(=O)O | 0.0 |

C12H11NO3 (±0.3 kcal/mol):

| isomer | enthalpy above the lowest of these (kcal/mol) |
| --- | --- |
| N#Cc1ccc(/C=C\OCCC(=O)O)cc1 | 0.3 |
| N#Cc1ccc(/C=C/OCCC(=O)O)cc1 | 0.0 |

C14H17NO4 (±0.3 kcal/mol):

| isomer | enthalpy above the lowest of these (kcal/mol) |
| --- | --- |
| O=C(O)c1ccn(C(=O)O[C@]23CCCC[C@@H]2CC3)c1 | 7.6 |
| O=C(O)c1ccn(C(=O)O[C@]23CCCC[C@H]2CC3)c1 | 0.0 |

C5H7FO2 (±0.4 kcal/mol):

| isomer | enthalpy above the lowest of these (kcal/mol) |
| --- | --- |
| C=CO[C@H](F)/C=C\O | 29.8 |
| O=C[C@H](O)/C=C/CF | 23.1 |
| O=C/C=C/[C@H](O)CF | 20.4 |
| O=CC/C(O)=C/CF | 18.2 |
| CC(=O)O/C=C/CF | 7.1 |
| C/C(O)=C/C(=O)CF | 0.0 |